Calculated heats of reaction (gas phase, 298.15 K, ±3 kJ/mol)

| reaction | heat of reaction (kJ/mol) |
| --- | --- |
| CCc1cc(C(N)=O)cc(-c2ccccc2)c1 + ClCl -> NC(=O)c1cc(CCCl)cc(-c2ccccc2)c1 + Cl | -120.6 |
| CCc1cc(C(N)=O)cc(-c2ccccc2)c1 + O[N+](=O)[O-] -> CCc1cc(C(N)=O)cc(-c2ccccc2)c1[N+](=O)[O-] + O | -106.2 |
| CCc1cc(C)cc(Cc2ccccc2)c1 + C -> CCc1cc(C)cc(C)c1 + Cc1ccccc1 | 11.9 |
| CCc1cc(C)cc(Cc2ccccc2)c1 + ClCl -> CCc1cc(C)c(Cl)c(Cc2ccccc2)c1 + Cl | -129.0 |
| CCc1cc(CC)cc(C2CC2)c1 + [H][H] -> CCc1cc(CC)cc(C(C)C)c1 | -153.0 |
| CCc1cc(CC)cc(C2CC2)c1 + ClCl -> CCc1cc(CC)c(Cl)c(C2CC2)c1 + Cl | -123.5 |
| CCc1cc(CO)cc(C(C)C)c1 + ClCl -> CCc1cc(CO)cc(C(C)C)c1Cl + Cl | -121.3 |
| CCc1cc(CO)cc(C(C)C)c1 + C -> CCC + CCc1cc(C)cc(CO)c1 | 16.3 |
| CCc1cc(Cl)cc(C#N)c1 + O[N+](=O)[O-] -> CCc1cc(C#N)cc(Cl)c1[N+](=O)[O-] + O | -92.0 |
| CCc1cc(Cl)cc(C#N)c1 + C -> C#N + CCc1cc(C)cc(Cl)c1 | 32.9 |
| CCc1cc(Cl)cc(C(=O)OC)c1 + ClCl -> CCc1cc(Cl)cc(C(=O)OCCl)c1 + Cl | -111.3 |
| CCc1cc(Cl)cc(C(=O)OC)c1 + ClCl -> CCc1cc(C(=O)OC)cc(Cl)c1Cl + Cl | -115.2 |
| CCc1cc(F)cc(OC)c1 + ClCl -> CCc1cc(F)c(Cl)c(OC)c1 + Cl | -104.2 |
| CCc1cc(F)cc(OC)c1 + C -> CC + COc1cc(C)cc(F)c1 | 11.1 |
| CCc1cc(NC(C)=O)cc(C2CC2)c1 + O[N+](=O)[O-] -> CCc1cc(NC(C)=O)cc(C2CC2)c1[N+](=O)[O-] + O | -117.0 |
| CCc1cc(NC(C)=O)cc(C2CC2)c1 + [H][H] -> CCc1cc(NC(C)=O)cc(C(C)C)c1 | -153.7 |